Conformers, calculated (gas phase, atoms numbered as in the SMILES, hydrogens last, from a machine-learned potential, ±0.4 kJ/mol)

C#C[C@H]1C[C@@](C)([Si](C)(C)C)[C@H](C#N)CS1

conformer: shape | relative energy (kJ/mol)
1: C4-C5-Si7-C8 -39°; C2 on C3 equatorial; C6 on C5 axial; Si7 on C5 equatorial; C12 on C11 equatorial | 0.0
2: C4-C5-Si7-C8 -69° | 22.2
3: C4-C5-Si7-C8 71° | 22.9

N#CCCCCC[N+](=O)[O-]

1: C2-C3-C4-C5 63°; C3-C4-C5-C6 -175°; C4-C5-C6-C7 -59°; C5-C6-C7-N8 -56°; C6-C7-N8-O9 -71° | 0.0
2: C2-C3-C4-C5 -64°; C3-C4-C5-C6 177°; C4-C5-C6-C7 179°; C5-C6-C7-N8 -62°; C6-C7-N8-O9 -52° | 0.2
3: C2-C3-C4-C5 76°; C3-C4-C5-C6 -64°; C4-C5-C6-C7 -57°; C5-C6-C7-N8 -56°; C6-C7-N8-O9 106° | 1.0
4: C2-C3-C4-C5 179°; C3-C4-C5-C6 -179°; C4-C5-C6-C7 -178°; C5-C6-C7-N8 -60°; C6-C7-N8-O9 -62° | 2.2
5: C2-C3-C4-C5 177°; C3-C4-C5-C6 -178°; C4-C5-C6-C7 -61°; C5-C6-C7-N8 -56°; C6-C7-N8-O9 103° | 2.6

CSN1CCN(Br)CC1

1: C1-S2-N3-C4 -66°; S2 on N3 equatorial; Br7 on N6 equatorial | 0.0
2: C1-S2-N3-C4 116°; S2 on N3 equatorial; Br7 on N6 equatorial | 4.7
3: C1-S2-N3-C4 -117°; S2 on N3 axial; Br7 on N6 equatorial | 6.8
4: C1-S2-N3-C4 116°; S2 on N3 equatorial; Br7 on N6 axial | 10.4
5: C1-S2-N3-C4 -117°; S2 on N3 axial; Br7 on N6 axial | 13.5

CCc1nnc(C(=O)NC(=O)[C@]2(Cl)[C@H](C=O)CN[C@@H]2P(C)C)[nH]1

1: C1-C2-C3-N4 2°; N5-C6-C7-O8 178°; C6-C7-N9-C10 -172°; C7-N9-C10-O11 4°; N9-C10-C12-Cl13 -18° | 0.0
2: C1-C2-C3-N4 -109°; N5-C6-C7-O8 177°; C6-C7-N9-C10 168°; C7-N9-C10-O11 10°; N9-C10-C12-Cl13 -25° | 0.3
3: C1-C2-C3-N4 0°; N5-C6-C7-O8 -180°; C6-C7-N9-C10 174°; C7-N9-C10-O11 6°; N9-C10-C12-Cl13 -13° | 4.7
4: C1-C2-C3-N4 -106°; N5-C6-C7-O8 -176°; C6-C7-N9-C10 -179°; C7-N9-C10-O11 162°; N9-C10-C12-Cl13 -48° | 16.2

CCc1nnc(C(=O)NC(=O)[C@@]2(Cl)[C@H](P(C)C)NC[C@H]2C=O)[nH]1

1: C1-C2-C3-N4 111°; N5-C6-C7-O8 179°; C6-C7-N9-C10 177°; C7-N9-C10-O11 2°; N9-C10-C12-Cl13 8° | 0.0
2: C1-C2-C3-N4 -112°; N5-C6-C7-O8 180°; C6-C7-N9-C10 178°; C7-N9-C10-O11 3°; N9-C10-C12-Cl13 -2° | 3.3
3: C1-C2-C3-N4 117°; N5-C6-C7-O8 180°; C6-C7-N9-C10 -178°; C7-N9-C10-O11 0°; N9-C10-C12-Cl13 5° | 3.5
4: C1-C2-C3-N4 8°; N5-C6-C7-O8 -176°; C6-C7-N9-C10 -175°; C7-N9-C10-O11 -6°; N9-C10-C12-Cl13 -63° | 4.7
5: C1-C2-C3-N4 -11°; N5-C6-C7-O8 151°; C6-C7-N9-C10 -43°; C7-N9-C10-O11 -9°; N9-C10-C12-Cl13 6° | 15.0

N#CCC(=O)[C@H]1CO1

1: C2-C3-C4-O5 -116°; C3-C4-C6-C7 -58° | 0.0
2: C2-C3-C4-O5 104°; C3-C4-C6-C7 -58° | 5.7
3: C2-C3-C4-O5 142°; C3-C4-C6-C7 138° | 8.4
4: C2-C3-C4-O5 148°; C3-C4-C6-C7 -30° | 14.1